## Computed geometry and vibrations (gas phase, Å, at the energy minimum)

### C/C(Br)=C/C#N, C4H4BrN

10
C/C(Br)=C/C#N
H -0.23 1.98 -0.11
H 0.33 1.63 1.54
H 1.49 1.69 0.22
C 0.27 -0.05 0.24
N -1.01 -3.08 -1.04
Br 1.41 -1.19 1.22
C -0.83 -1.95 -0.82
C 0.48 1.40 0.48
C -0.64 -0.56 -0.60
H -1.28 0.12 -1.14

Harmonic vibrations (cm^-1): 112, 146, 206, 296, 321, 415, 516, 548, 588, 811, 971, 1063, 1066, 1140, 1306, 1420, 1477, 1492, 1678, 2279, 3047, 3124, 3138, 3191
Zero-point energy: 1.882 eV
Entropy at 298.15 K (vibrations below 60 cm^-1 counted as 60): 347.2 J/(mol K)
Rotational constants (GHz): 3.247, 1.813, 1.172

### C/C(Br)=C\C#N, C4H4BrN

10
C/C(Br)=C\C#N
C 1.67 -0.43 -0.73
N 2.74 0.01 -0.78
H 0.18 -1.91 -1.19
C -0.51 0.95 0.71
H -0.78 0.81 1.76
Br -2.34 -1.13 0.01
C 0.35 -0.97 -0.68
C -0.62 -0.34 -0.02
H 0.50 1.34 0.64
H -1.21 1.68 0.29

Harmonic vibrations (cm^-1): 131, 144, 179, 275, 316, 415, 454, 504, 728, 837, 944, 1040, 1063, 1128, 1335, 1424, 1481, 1486, 1666, 2274, 3048, 3124, 3145, 3218
Zero-point energy: 1.882 eV
Entropy at 298.15 K (vibrations below 60 cm^-1 counted as 60): 348.0 J/(mol K)
Rotational constants (GHz): 7.567, 1.035, 0.916

### C/C(Br)=C/C(F)(F)F, C4H4BrF3

12
C/C(Br)=C/C(F)(F)F
F 2.50 -0.99 1.15
H -1.56 0.88 -1.97
F 0.91 -0.27 2.41
H -1.08 -0.82 -1.92
C 0.55 -0.37 0.08
C -1.47 0.00 -1.33
C -0.57 0.29 -0.18
C 1.49 -0.12 1.21
H -2.47 -0.25 -0.98
Br -1.17 1.71 0.92
F 2.03 1.10 1.19
H 0.84 -1.17 -0.59

Harmonic vibrations (cm^-1): 42, 114, 134, 206, 267, 286, 384, 430, 475, 517, 588, 617, 705, 800, 878, 1035, 1066, 1102, 1193, 1203, 1293, 1346, 1420, 1479, 1494, 1717, 3047, 3124, 3138, 3201
Zero-point energy: 2.064 eV
Entropy at 298.15 K (vibrations below 60 cm^-1 counted as 60): 385.9 J/(mol K)
Rotational constants (GHz): 2.346, 0.897, 0.735